Interaction energies, calculated (isolated molecules, molecules kept rigid in the shapes that they have in contact, zero with the same shapes far apart, ±0.1 kcal/mol)

**hydrosulfide ([SH-]) and c1cnc[nH]1, S···H**

| distance (Å) | interaction energy (kcal/mol) |
| --- | --- |
| 1.70 | -19.2 |
| 1.90 | -25.4 |
| 2.10 | -26.8 |
| 2.30 | -26.0 |
| 2.50 | -24.1 |
| 2.80 | -20.8 |
| 3.10 | -17.7 |
| 3.60 | -13.5 |
| 4.10 | -10.5 |
| 5.10 | -6.7 |
| 6.10 | -4.5 |
| 8.10 | -2.6 |

**hydrosulfide ([SH-]) and urea (NC(N)=O), S···H**

| distance (Å) | interaction energy (kcal/mol) |
| --- | --- |
| 1.97 | -24.1 |
| 2.17 | -28.1 |
| 2.37 | -29.0 |
| 2.57 | -28.4 |
| 2.77 | -26.9 |
| 3.07 | -23.9 |
| 3.37 | -20.9 |
| 3.87 | -16.4 |
| 4.37 | -12.9 |
| 5.37 | -8.3 |
| 6.37 | -5.6 |
| 8.37 | -3.1 |

**O=NCCCO and trimethylamine (CN(C)C), H···N**

| distance (Å) | interaction energy (kcal/mol) |
| --- | --- |
| 1.46 | -3.3 |
| 1.66 | -8.7 |
| 1.86 | -9.9 |
| 2.06 | -9.3 |
| 2.26 | -8.0 |
| 2.56 | -6.1 |
| 2.86 | -4.5 |
| 3.36 | -2.7 |
| 3.86 | -1.7 |
| 4.86 | -0.7 |
| 5.86 | -0.4 |
| 7.86 | -0.1 |

**N[C@@H]1CN1C=O and chloroform (ClC(Cl)Cl), C···Cl**

| distance (Å) | interaction energy (kcal/mol) |
| --- | --- |
| 3.23 | -3.1 |
| 3.43 | -5.6 |
| 3.63 | -6.2 |
| 3.83 | -5.9 |
| 4.03 | -5.2 |
| 4.33 | -4.0 |
| 4.63 | -3.0 |
| 5.13 | -1.9 |
| 5.63 | -1.2 |
| 6.63 | -0.5 |
| 7.63 | -0.3 |
| 9.63 | -0.1 |